**Geometry, computed (gas phase, Å, at the energy minimum)**

34
C14H12BrN5O2
H -1.19 -0.79 4.23
C 0.43 -2.77 0.60
H -1.02 2.18 0.50
H 0.81 -2.78 -2.00
C -0.08 0.76 -0.59
O 0.30 3.86 -2.57
N 0.78 2.89 0.13
Br -0.43 1.33 2.69
C 0.44 -0.73 -2.48
C -0.07 -1.42 2.54
H 1.48 2.31 0.59
H 0.67 -3.72 0.15
C 0.13 1.20 -4.27
O -1.81 3.13 -2.76
C -0.28 -1.36 4.03
C -0.48 2.96 -2.69
N 0.65 -1.00 -3.82
C 0.03 -0.33 0.31
C -0.09 1.54 -2.97
N -0.35 2.11 -0.25
C -0.14 -0.30 1.74
H -1.15 -3.15 4.49
N 0.51 -0.05 -4.68
N -0.27 -2.68 4.65
H -1.97 4.07 -2.60
C 0.34 -1.63 -0.24
H 0.53 -0.77 4.47
H -0.17 -2.58 5.65
H 0.32 -3.53 2.59
H 1.18 3.27 -0.72
C 0.09 0.54 -1.98
C 0.23 -2.67 1.94
C 0.56 -1.80 -1.61
H 0.01 1.91 -5.07
SMILES: NCc1ccc2cc3nncc(C(=O)O)c3c(NN)c2c1Br

42
C15H18F3N3OS2
C -0.00 -2.99 -2.56
C -0.21 2.95 0.83
H 0.62 -2.61 1.72
F -3.59 -1.25 0.09
H 1.47 2.77 -1.52
C 0.91 -1.56 1.64
H -1.09 1.17 2.34
C -0.14 0.84 1.91
S 1.11 1.70 2.90
H 2.82 0.40 -0.74
N 1.02 -3.11 -4.54
H 1.41 -1.42 0.69
H 1.39 1.26 -2.44
C -2.67 -1.25 1.06
C -0.17 1.45 0.51
C 0.90 3.21 1.86
C -0.49 -2.24 -1.45
C -0.86 -1.59 -0.51
C 0.90 1.84 -1.65
F -2.57 -2.51 1.51
H -0.49 -5.07 -2.06
H 0.65 4.05 2.51
H -0.84 -1.02 2.68
H -1.18 3.20 1.26
H -1.23 0.25 -1.79
S 0.67 -4.73 -4.19
H 1.62 -1.35 2.45
H -2.32 1.22 0.58
N 0.89 1.04 -0.43
C 2.27 0.94 0.03
H -0.10 2.09 -1.98
C -0.06 -4.35 -2.73
H 2.35 0.40 0.96
N 0.61 -2.33 -3.60
C -0.31 -0.68 1.79
C -1.32 -0.73 0.58
H 2.75 1.92 0.15
H 1.85 3.42 1.38
O -1.83 0.82 -1.30
H -0.07 3.58 -0.05
F -3.14 -0.51 2.07
C -1.49 0.76 0.05
SMILES: C[C@H]1[C@H]2SCC[C@]2(N(C)C)[C@@H](O)[C@]1(C#Cc1csnn1)C(F)(F)F

42
C15H18F3N3OS2
N -3.10 -1.71 3.67
C -0.92 -0.42 -1.18
C 0.23 -1.10 -0.44
C -3.58 -0.74 2.82
C -1.15 0.73 -0.12
H 1.05 2.39 -0.49
H 2.99 -0.37 1.32
H 1.48 -1.10 1.85
C -0.72 -0.02 -2.63
S -5.41 -1.26 4.41
H 3.38 -2.09 -0.31
H 4.06 0.59 -0.33
F -1.06 2.59 -1.63
H -1.80 -1.07 -1.13
H 1.67 -0.65 -2.71
N -3.95 -2.08 4.56
H 3.00 1.80 0.42
C -4.87 -0.36 3.09
N 2.05 0.62 -1.06
H 3.58 2.03 -1.23
S 1.10 -2.61 -0.93
C -2.75 -0.23 1.79
F -2.09 2.88 0.24
C 3.23 1.29 -0.51
C 1.25 -0.05 -0.01
O 0.70 2.34 0.41
H 0.06 0.72 -2.76
H 2.57 -3.01 0.96
F -2.96 1.66 -1.30
H -5.46 0.37 2.57
H 2.86 0.64 -2.96
C -2.05 0.23 0.91
C 2.48 -0.10 -2.25
H -1.64 0.38 -3.04
C -1.80 1.98 -0.70
C 0.27 1.03 0.57
C 2.09 -0.88 0.97
H -0.23 -1.38 0.51
H 3.29 -0.81 -2.05
H 0.14 0.87 1.64
H -0.46 -0.91 -3.20
C 2.46 -2.19 0.25
SMILES: C[C@H]1[C@H]2SCC[C@]2(N(C)C)[C@@H](O)[C@@]1(C#Cc1csnn1)C(F)(F)F

42
C15H18F3N3OS2
N 2.24 -0.49 1.45
C 1.34 0.17 -0.77
H 1.72 -0.04 3.48
H 2.92 -1.31 3.24
H -5.18 0.80 -1.86
H 3.44 0.93 0.45
H 4.19 0.13 1.83
H -0.60 -1.49 1.44
H -0.51 0.42 -3.00
C -4.73 1.55 -1.24
H 1.84 -2.27 0.79
C -2.55 0.45 -0.70
C 2.00 -0.89 2.84
C 0.14 -1.44 0.63
H -0.19 3.06 0.67
H 1.09 -0.02 -3.57
C 3.26 0.55 1.45
C -3.50 1.50 -0.63
C -1.67 -0.38 -0.72
C 0.59 -0.85 -1.65
F -1.99 -2.53 -2.23
H 2.41 0.05 -0.95
C 0.62 2.33 0.63
H -0.21 -1.20 -3.62
S -5.44 3.03 -0.85
C 1.01 -0.15 0.72
H 0.41 1.10 2.40
H 1.22 -1.64 2.90
O 0.94 -2.59 0.64
N -4.12 3.52 0.08
C 0.23 1.03 1.33
N -3.20 2.63 0.10
H 2.98 1.40 2.10
F -1.84 -3.26 -0.21
S 0.91 1.91 -1.10
C 0.21 -0.39 -3.04
C -1.15 -2.69 -1.20
C -0.57 -1.34 -0.75
H -0.84 0.88 1.20
H 1.26 -1.71 -1.74
F -0.22 -3.55 -1.61
H 1.52 2.77 1.06
SMILES: C[C@H]1[C@H]2SCC[C@@]2(N(C)C)[C@H](O)[C@]1(C#Cc1csnn1)C(F)(F)F